**Reaction enthalpies from bond strengths, calculated (isolated molecules, 298.15 K, bond dissociation enthalpies in kcal/mol, from a machine-learned potential, ±0.5 kcal/mol)**

C=CCC(C=C)C=O + CCl → C=CCC(C)C=O + C=CCl: ΔH -0.9 kcal/mol
  broken: C-C in C=CCC(C=C)C=O 90.3, C-Cl in CCl 83.6
  formed: C-C in C=CCC(C)C=O 80.2, C-Cl in C=CCl 94.6

CCOC1CCNCO1 + [H][H] → C1CNCOC1 + CCO: ΔH -5.8 kcal/mol
  broken: C-O in CCOC1CCNCO1 90.7, H-H in [H][H] 104.1
  formed: C-H in C1CNCOC1 95.8, O-H in CCO 104.8